# Bond dissociation enthalpy by substituent, computed (isolated molecules, 298.15 K, from a machine-learned potential, ±0.02 eV)

| substituent | molecule | product | bond dissociation enthalpy (eV) |
| --- | --- | --- | --- |
| cyclopropyl | FC(F)(F)c1ccc(C2CC2)nn1 | FC(F)(F)c1c[c]c(C2CC2)nn1 + [H] | 4.853 |
| hydroxy | Oc1ccc(C(F)(F)F)nn1 | Oc1[c]cc(C(F)(F)F)nn1 + [H] | 4.940 |
| carbamoyl | NC(=O)c1ccc(C(F)(F)F)nn1 | NC(=O)c1[c]cc(C(F)(F)F)nn1 + [H] | 5.001 |
| formyl | O=Cc1ccc(C(F)(F)F)nn1 | O=Cc1[c]cc(C(F)(F)F)nn1 + [H] | 4.966 |
| methoxy | COc1ccc(C(F)(F)F)nn1 | COc1[c]cc(C(F)(F)F)nn1 + [H] | 4.930 |
| methylsulfonyl | CS(=O)(=O)c1ccc(C(F)(F)F)nn1 | CS(=O)(=O)c1[c]cc(C(F)(F)F)nn1 + [H] | 4.987 |
| ethynyl | C#Cc1ccc(C(F)(F)F)nn1 | C#Cc1[c]cc(C(F)(F)F)nn1 + [H] | 4.899 |
| phenyl | FC(F)(F)c1ccc(-c2ccccc2)nn1 | FC(F)(F)c1c[c]c(-c2ccccc2)nn1 + [H] | 4.804 |
| trifluoromethyl | FC(F)(F)c1ccc(C(F)(F)F)nn1 | FC(F)(F)c1[c]cc(C(F)(F)F)nn1 + [H] | 4.938 |
| acetoxy | CC(=O)Oc1ccc(C(F)(F)F)nn1 | CC(=O)Oc1[c]cc(C(F)(F)F)nn1 + [H] | 4.901 |
| bromo | FC(F)(F)c1ccc(Br)nn1 | FC(F)(F)c1c[c]c(Br)nn1 + [H] | 4.906 |
| methoxycarbonyl | COC(=O)c1ccc(C(F)(F)F)nn1 | COC(=O)c1[c]cc(C(F)(F)F)nn1 + [H] | 4.960 |
| tert-butyl | CC(C)(C)c1ccc(C(F)(F)F)nn1 | CC(C)(C)c1[c]cc(C(F)(F)F)nn1 + [H] | 4.783 |
| benzyl | FC(F)(F)c1ccc(Cc2ccccc2)nn1 | FC(F)(F)c1c[c]c(Cc2ccccc2)nn1 + [H] | 4.861 |
| methylthio | CSc1ccc(C(F)(F)F)nn1 | CSc1[c]cc(C(F)(F)F)nn1 + [H] | 4.864 |
| cyano | N#Cc1ccc(C(F)(F)F)nn1 | N#Cc1[c]cc(C(F)(F)F)nn1 + [H] | 4.931 |
| acetyl | CC(=O)c1ccc(C(F)(F)F)nn1 | CC(=O)c1[c]cc(C(F)(F)F)nn1 + [H] | 4.968 |
| aminomethyl | NCc1ccc(C(F)(F)F)nn1 | NCc1[c]cc(C(F)(F)F)nn1 + [H] | 4.873 |
| vinyl | C=Cc1ccc(C(F)(F)F)nn1 | C=Cc1[c]cc(C(F)(F)F)nn1 + [H] | 4.819 |
| dimethylamino | CN(C)c1ccc(C(F)(F)F)nn1 | CN(C)c1[c]cc(C(F)(F)F)nn1 + [H] | 4.759 |
| acetamido | CC(=O)Nc1ccc(C(F)(F)F)nn1 | CC(=O)Nc1[c]cc(C(F)(F)F)nn1 + [H] | 4.918 |
| mercapto | FC(F)(F)c1ccc(S)nn1 | FC(F)(F)c1c[c]c(S)nn1 + [H] | 4.872 |
| hydroxymethyl | OCc1ccc(C(F)(F)F)nn1 | OCc1[c]cc(C(F)(F)F)nn1 + [H] | 4.871 |
| chloro | FC(F)(F)c1ccc(Cl)nn1 | FC(F)(F)c1c[c]c(Cl)nn1 + [H] | 4.927 |
| fluoro | Fc1ccc(C(F)(F)F)nn1 | Fc1[c]cc(C(F)(F)F)nn1 + [H] | 4.950 |
| H | FC(F)(F)c1cccnn1 | FC(F)(F)c1c[c]cnn1 + [H] | 4.869 |
| methyl | Cc1ccc(C(F)(F)F)nn1 | Cc1[c]cc(C(F)(F)F)nn1 + [H] | 4.825 |
| carboxy | O=C(O)c1ccc(C(F)(F)F)nn1 | O=C(O)c1[c]cc(C(F)(F)F)nn1 + [H] | 5.008 |
| nitro | O=[N+]([O-])c1ccc(C(F)(F)F)nn1 | O=[N+]([O-])c1[c]cc(C(F)(F)F)nn1 + [H] | 4.978 |
| ethyl | CCc1ccc(C(F)(F)F)nn1 | CCc1[c]cc(C(F)(F)F)nn1 + [H] | 4.841 |
| amino | Nc1ccc(C(F)(F)F)nn1 | Nc1[c]cc(C(F)(F)F)nn1 + [H] | 4.836 |
| isopropyl | CC(C)c1ccc(C(F)(F)F)nn1 | CC(C)c1[c]cc(C(F)(F)F)nn1 + [H] | 4.830 |

| substituent | molecule | product | bond dissociation enthalpy (eV) |
| --- | --- | --- | --- |
| mercapto | CC(=O)CCC(S)Br | CC(=O)[CH]CC(S)Br + [H] | 4.030 |
| 4-methoxyphenyl | COc1ccc(C(Br)CCC(C)=O)cc1 | COc1ccc(C(Br)C[CH]C(C)=O)cc1 + [H] | 4.023 |
| methyl | CC(=O)CCC(C)Br | CC(=O)[CH]CC(C)Br + [H] | 4.026 |
| 2-thienyl | CC(=O)CCC(Br)c1cccs1 | CC(=O)[CH]CC(Br)c1cccs1 + [H] | 4.032 |
| H | CC(=O)CCCBr | CC(=O)[CH]CCBr + [H] | 4.037 |
| aminomethyl | CC(=O)CCC(Br)CN | CC(=O)[CH]CC(Br)CN + [H] | 3.955 |

| substituent | molecule | product | bond dissociation enthalpy (eV) |
| --- | --- | --- | --- |
| amino | CC(=O)NCNC(=O)NCN | CC(=O)NCNC(=O)N[CH]N + [H] | 4.038 |
| acetamido | CC(=O)NCNC(=O)NCNC(C)=O | CC(=O)N[CH]NC(=O)NCNC(C)=O + [H] | 4.085 |
| acetyl | CC(=O)CNC(=O)NCNC(C)=O | CC(=O)[CH]NC(=O)NCNC(C)=O + [H] | 3.485 |
| vinyl | C=CCNC(=O)NCNC(C)=O | C=C[CH]NC(=O)NCNC(C)=O + [H] | 3.428 |
| chloro | CC(=O)NCNC(=O)NCCl | CC(=O)NCNC(=O)N[CH]Cl + [H] | 4.153 |
| bromo | CC(=O)NCNC(=O)NCBr | CC(=O)NCNC(=O)N[CH]Br + [H] | 4.198 |
| aminomethyl | CC(=O)NCNC(=O)NCCN | CC(=O)NCNC(=O)N[CH]CN + [H] | 4.016 |
| nitro | CC(=O)NCNC(=O)NC[N+](=O)[O-] | CC(=O)NCNC(=O)N[CH][N+](=O)[O-] + [H] | 3.812 |
| fluoro | CC(=O)NCNC(=O)NCF | CC(=O)NCNC(=O)N[CH]F + [H] | 4.323 |
| tert-butyl | CC(=O)NCNC(=O)NCC(C)(C)C | CC(=O)NCNC(=O)N[CH]C(C)(C)C + [H] | 4.129 |
| cyano | CC(=O)NCNC(=O)NCC#N | CC(=O)NCNC(=O)N[CH]C#N + [H] | 3.668 |
| phenyl | CC(=O)NCNC(=O)NCc1ccccc1 | CC(=O)NCNC(=O)N[CH]c1ccccc1 + [H] | 3.575 |
| H | CNC(=O)NCNC(C)=O | [CH2]NC(=O)NCNC(C)=O + [H] | 4.081 |
| benzyl | CC(=O)NCNC(=O)NCCc1ccccc1 | CC(=O)NCNC(=O)N[CH]Cc1ccccc1 + [H] | 4.132 |
| carbamoyl | CC(=O)NCNC(=O)NCC(N)=O | CC(=O)NCNC(=O)N[CH]C(N)=O + [H] | 3.673 |
| dimethylamino | CC(=O)NCNC(=O)NCN(C)C | CC(=O)NCNC(=O)N[CH]N(C)C + [H] | 3.999 |
| methylsulfonyl | CC(=O)NCNC(=O)NCS(C)(=O)=O | CC(=O)NCNC(=O)N[CH]S(C)(=O)=O + [H] | 4.097 |
| methyl | CCNC(=O)NCNC(C)=O | C[CH]NC(=O)NCNC(C)=O + [H] | 4.057 |
| formyl | CC(=O)NCNC(=O)NCC=O | CC(=O)NCNC(=O)N[CH]C=O + [H] | 3.420 |
| hydroxy | CC(=O)NCNC(=O)NCO | CC(=O)NCNC(=O)N[CH]O + [H] | 4.115 |
| cyclopropyl | CC(=O)NCNC(=O)NCC1CC1 | CC(=O)NCNC(=O)N[CH]C1CC1 + [H] | 4.030 |
| isopropyl | CC(=O)NCNC(=O)NCC(C)C | CC(=O)NCNC(=O)N[CH]C(C)C + [H] | 4.090 |
| ethynyl | C#CCNC(=O)NCNC(C)=O | C#C[CH]NC(=O)NCNC(C)=O + [H] | 3.560 |
| hydroxymethyl | CC(=O)NCNC(=O)NCCO | CC(=O)NCNC(=O)N[CH]CO + [H] | 4.096 |
| ethyl | CCCNC(=O)NCNC(C)=O | CC[CH]NC(=O)NCNC(C)=O + [H] | 4.074 |
| acetoxy | CC(=O)NCNC(=O)NCOC(C)=O | CC(=O)NCNC(=O)N[CH]OC(C)=O + [H] | 4.282 |
| mercapto | CC(=O)NCNC(=O)NCS | CC(=O)NCNC(=O)N[CH]S + [H] | 3.996 |
| trifluoromethyl | CC(=O)NCNC(=O)NCC(F)(F)F | CC(=O)NCNC(=O)N[CH]C(F)(F)F + [H] | 4.113 |
| methoxy | COCNC(=O)NCNC(C)=O | CO[CH]NC(=O)NCNC(C)=O + [H] | 4.131 |
| methylthio | CSCNC(=O)NCNC(C)=O | CS[CH]NC(=O)NCNC(C)=O + [H] | 4.012 |
| methoxycarbonyl | COC(=O)CNC(=O)NCNC(C)=O | COC(=O)[CH]NC(=O)NCNC(C)=O + [H] | 3.621 |
| carboxy | CC(=O)NCNC(=O)NCC(=O)O | CC(=O)NCNC(=O)N[CH]C(=O)O + [H] | 3.588 |